**Geometry, calculated (gas phase, Å, at the energy minimum)**

33
C10H15N2O3PS2
C -0.31 2.31 -1.11
C -1.40 1.47 1.34
H -0.42 1.30 -3.05
S 1.88 1.56 -2.57
H 1.22 -1.45 2.95
H 0.07 3.01 -3.13
S 1.09 2.96 -0.13
H -1.89 0.71 1.93
H 2.09 -1.91 1.48
H 3.30 2.67 -1.00
C -1.91 -2.25 0.64
C -0.78 -1.96 1.35
N -1.80 -3.62 2.46
H 2.38 3.84 -1.98
O 1.16 -2.33 -0.99
C 0.23 -0.34 -0.08
H 1.13 0.29 -0.08
H -1.07 3.09 -1.12
H -2.04 2.35 1.31
C 2.34 2.89 -1.45
C 1.44 -1.16 1.93
H 1.22 -2.85 -1.80
O -0.69 -2.75 2.43
P -1.21 0.84 -0.38
N 0.19 -1.02 1.19
C 0.39 -1.27 -1.28
H -2.27 -1.80 -0.27
H 1.93 -0.19 1.93
O -0.08 -1.07 -2.37
C 0.16 2.08 -2.56
H -0.45 1.72 1.81
H -3.41 -3.83 1.21
C -2.50 -3.30 1.40
SMILES: CN(c1ccno1)[C@@H](C(=O)O)[P@@](C)[C@@H]1CSCS1